Conformers of CN(/C=C/C=O)CB(O)O, computed (isolated molecules, atoms numbered as in the SMILES, hydrogens last, from a machine-learned potential, ±0.004 eV)

| conformer | shape | ΔE (eV) |
| --- | --- | --- |
| 1 | C1-N2-C3-C4 -167°; C3-C4-C5-O6 180°; C1-N2-C7-B8 87°; N2-C7-B8-O9 -152°; C7-B8-O9-H19 -177° | 0.000 |
| 2 | C1-N2-C3-C4 -4°; C3-C4-C5-O6 -179°; C1-N2-C7-B8 -74°; N2-C7-B8-O9 -20°; C7-B8-O9-H19 -1° | 0.042 |
| 3 | C1-N2-C3-C4 165°; C3-C4-C5-O6 180°; C1-N2-C7-B8 -87°; N2-C7-B8-O9 25°; C7-B8-O9-H19 -179° | 0.072 |